## Calculated bonds broken and formed (gas phase, 298.15 K, bond dissociation enthalpies in kcal/mol, ±0.5 kcal/mol)

C=CCCCCCS + Cl (hydrogen chloride) → C=CCl (vinyl chloride) + CCCCCS; broken C-C in C=CCCCCCS 100.3, Cl-H in Cl (hydrogen chloride) 103.0; formed C-Cl in C=CCl (vinyl chloride) 94.6, C-H in CCCCCS 101.5; ΔH 203.3 - 196.1 = 7.2 kcal/mol

CS(=O)(=O)CCCCS + CCl (chloromethane) → CS(C)(=O)=O (dimethyl sulfone) + SCCCCCl; broken S-C in CS(=O)(=O)CCCCS 72.1, C-Cl in CCl (chloromethane) 83.6; formed S-C in CS(C)(=O)=O (dimethyl sulfone) 72.3, C-Cl in SCCCCCl 85.2; ΔH 155.7 - 157.5 = -1.8 kcal/mol

FC(F)(F)c1ccc(C2CS2)cc1 + OO (hydrogen peroxide) → OC1CS1 + Oc1ccc(C(F)(F)F)cc1; broken C-C in FC(F)(F)c1ccc(C2CS2)cc1 104.5, O-O in OO (hydrogen peroxide) 50.1; formed C-O in OC1CS1 97.6, C-O in Oc1ccc(C(F)(F)F)cc1 112.3; ΔH 154.6 - 209.9 = -55.3 kcal/mol